Binding of pairs of molecules, calculated (gas phase, best geometry found, against the relaxed molecules far apart, from a machine-learned potential, ±0.4 kJ/mol):

pair,binding energy (kJ/mol)
O[C@@H]1COCO1 with F (hydrogen fluoride),39
NC[C@@H](Cl)CF with c1ccsc1 (thiophene),15
C[P@@H]Br with CNC (dimethylamine),27
ClC(Cl)Cl (chloroform) with NO (hydroxylamine),22
Clc1ccccc1 (chlorobenzene) with O=S=O (sulfur dioxide),16
Br[C@@H]1CCN1 with CS (methanethiol),15
N#C[C@@H](O)Cl with c1ccoc1 (furan),27
C#C[P@@H]C with COC (dimethyl ether),15
C#CC[SiH2]C with N (ammonia),16
CCCC(C)C with CS (methanethiol),9
NCCC(N)=S with COC (dimethyl ether),27
C[S@@](=O)C=S with CN (methylamine),28

14
O[C@@H]1COCO1 and F, binding energy 39 kJ/mol
O -1.15 -0.69 1.46
C -0.03 -0.97 0.70
C 0.96 0.19 0.58
O 0.53 0.85 -0.61
C 0.20 -0.22 -1.47
O -0.37 -1.22 -0.66
H -1.57 0.12 1.13
H 0.41 -1.87 1.13
H 1.98 -0.18 0.45
H 0.91 0.88 1.42
H -0.51 0.12 -2.21
H 1.12 -0.59 -1.94
F -1.65 1.91 0.21
H -0.83 1.67 -0.19

22
NC[C@@H](Cl)CF and c1ccsc1, binding energy 15 kJ/mol
N 1.50 -0.39 0.68
C 0.48 -1.43 0.67
C -0.77 -0.88 1.34
Cl -2.16 -1.96 1.01
C -0.61 -0.67 2.82
F -0.28 -1.87 3.44
H 1.37 0.24 -0.11
H 2.42 -0.80 0.58
H 0.21 -1.79 -0.33
H 0.83 -2.29 1.24
H -1.03 0.08 0.89
H -1.52 -0.30 3.27
H 0.22 0.02 2.98
C 0.59 2.08 -1.97
C -0.71 1.82 -1.45
C -1.20 0.62 -1.87
S -0.10 -0.20 -2.90
C 1.04 1.07 -2.77
H 1.16 2.98 -1.77
H -1.25 2.49 -0.80
H -2.15 0.16 -1.63
H 1.98 1.01 -3.30

17
C[P@@H]Br and CNC, binding energy 27 kJ/mol
C 1.26 -0.72 1.78
P 1.41 -1.12 -0.02
Br 2.42 -3.14 0.31
H 0.75 0.24 1.90
H 2.26 -0.63 2.18
H 0.72 -1.49 2.32
H 0.14 -1.69 -0.21
C -1.57 0.75 0.18
N -0.27 0.85 -0.47
C -0.38 0.80 -1.92
H -1.46 0.82 1.26
H -2.00 -0.22 -0.05
H -2.27 1.52 -0.16
H 0.18 1.71 -0.19
H 0.61 0.94 -2.36
H -1.06 1.56 -2.32
H -0.75 -0.18 -2.21